Calculated geometry of Cc1ccc(C[C@@H](C#N)C2CCC2)cc1, C14H17N (isolated molecules, Å, at the energy minimum):

Rotational constants (GHz): 1.160, 0.319, 0.281

32
Cc1ccc(C[C@@H](C#N)C2CCC2)cc1 C14H17N
C 2.41 3.18 -2.65
C 1.97 1.95 -1.91
C 1.57 0.80 -2.60
C 1.20 -0.35 -1.91
C 1.21 -0.39 -0.52
C 0.77 -1.63 0.21
C -0.76 -1.81 0.18
C -1.12 -3.11 0.76
N -1.39 -4.12 1.24
C -1.48 -0.68 0.92
C -1.30 -0.55 2.45
C -2.78 -0.11 2.53
C -3.00 -0.77 1.15
C 1.61 0.75 0.17
C 1.98 1.90 -0.51
H 1.90 3.27 -3.60
H 2.22 4.07 -2.06
H 3.48 3.14 -2.85
H 1.56 0.81 -3.68
H 0.90 -1.23 -2.47
H 1.24 -2.51 -0.24
H 1.09 -1.59 1.25
H -1.09 -1.81 -0.86
H -1.22 0.26 0.43
H -0.54 0.13 2.81
H -1.15 -1.53 2.91
H -2.87 0.97 2.48
H -3.36 -0.49 3.37
H -3.33 -1.80 1.26
H -3.65 -0.25 0.44
H 1.62 0.74 1.25
H 2.29 2.78 0.04